## Molecules in contact, computed (gas phase, best geometry found, against the relaxed molecules far apart, machine-learned potential, ±0.4 kJ/mol)

pair: interaction energy (kJ/mol); closest contact
- [SiH3]/C=C/C1CC1 with methane (C): -6; H···H 2.62 Å
- C#CC1=CC1 with hydrogen fluoride (F): -20; C···H 2.21 Å
- CSCCC#N with phenol (Oc1ccccc1): -38; N···H 2.30 Å